## Conformers (computed, gas phase, atoms numbered as in the SMILES, hydrogens last, machine-learned potential, ±0.4 kJ/mol)

### O=S(=O)(c1cn[nH]c1)[C@@H]1C[C@@H](B(O)O)[C@@H](/C=N/O)CS1

conformer,shape,energy above the lowest (kJ/mol)
1,O1-S2-C4-C5 161°; O1-S2-C9-C10 -57°; C10-C11-B12-O13 -16°; C11-B12-O13-H28 6°; C11-B12-O14-H29 177°; S2 on C9 axial; B12 on C11 equatorial; C16 on C15 axial,0.0
2,O1-S2-C4-C5 164°; O1-S2-C9-C10 -54°; C10-C11-B12-O13 10°; C11-B12-O13-H28 179°; C11-B12-O14-H29 0°; S2 on C9 axial; B12 on C11 equatorial; C16 on C15 axial,7.8
3,O1-S2-C4-C5 164°; O1-S2-C9-C10 -56°; C10-C11-B12-O13 -11°; C11-B12-O13-H28 7°; C11-B12-O14-H29 -3°; S2 on C9 axial; B12 on C11 equatorial; C16 on C15 axial,15.0
4,O1-S2-C4-C5 -20°; O1-S2-C9-C10 -54°; C10-C11-B12-O13 -15°; C11-B12-O13-H28 -177°; C11-B12-O14-H29 177°; S2 on C9 axial; B12 on C11 equatorial; C16 on C15 axial,17.6
5,O1-S2-C4-C5 155°; O1-S2-C9-C10 175°; C10-C11-B12-O13 43°; C11-B12-O13-H28 -179°; C11-B12-O14-H29 -177°; S2 on C9 equatorial; B12 on C11 axial; C16 on C15 equatorial,27.0

### O=S(=O)(c1cn[nH]c1)[C@@H]1C[C@@H](B(O)O)[C@H](/C=N/O)CS1

conformer,shape,energy above the lowest (kJ/mol)
1,O1-S2-C4-C5 -22°; O1-S2-C9-C10 69°; C10-C11-B12-O13 116°; C11-B12-O13-H28 12°; C11-B12-O14-H29 -2°; S2 on C9 axial; B12 on C11 equatorial; C16 on C15 equatorial; hydrogen bond O13-H···N17 2.10 Å,0.0
2,O1-S2-C4-C5 -34°; O1-S2-C9-C10 66°; C10-C11-B12-O13 -89°; C11-B12-O13-H28 175°; C11-B12-O14-H29 -178°; S2 on C9 axial; B12 on C11 equatorial; C16 on C15 equatorial,1.2
3,O1-S2-C4-C5 158°; O1-S2-C9-C10 168°; C10-C11-B12-O13 76°; C11-B12-O13-H28 5°; C11-B12-O14-H29 -3°; hydrogen bond O14-H···N6 2.27 Å,16.4
4,O1-S2-C4-C5 163°; O1-S2-C9-C10 -55°; C10-C11-B12-O13 -145°; C11-B12-O13-H28 -176°; C11-B12-O14-H29 177°; S2 on C9 axial; B12 on C11 equatorial; C16 on C15 equatorial,16.6
5,O1-S2-C4-C5 -165°; O1-S2-C9-C10 -58°; C10-C11-B12-O13 115°; C11-B12-O13-H28 180°; C11-B12-O14-H29 177°,19.5

### O=S(=O)(c1cn[nH]c1)C1CCC1

conformer,shape,energy above the lowest (kJ/mol)
1,O1-S2-C4-C5 31°; O1-S2-C9-C10 73°,0.0
2,O1-S2-C4-C5 -160°; O1-S2-C9-C10 76°,0.1
3,O1-S2-C4-C5 27°; O1-S2-C9-C10 -62°,2.8
4,O1-S2-C4-C5 28°; O1-S2-C9-C10 -63°,4.3